Calculated bonds broken and formed (gas phase, 298.15 K, bond dissociation enthalpies in kJ/mol, from a machine-learned potential, ±1.9 kJ/mol):

NC(=O)CC(=O)CC(=O)O + chlorine (ClCl) → NC(=O)CC(=O)C(Cl)C(=O)O + hydrogen chloride (Cl): ΔH -92 kJ/mol
  broken: C-H in NC(=O)CC(=O)CC(=O)O 389, Cl-Cl in chlorine (ClCl) 242
  formed: C-Cl in NC(=O)CC(=O)C(Cl)C(=O)O 292, H-Cl in hydrogen chloride (Cl) 431

NC(=O)CC(=O)S + hydrogen fluoride (F) → O=C(F)CC(=O)S + ammonia (N): ΔH 45 kJ/mol
  broken: C-N in NC(=O)CC(=O)S 426, F-H in hydrogen fluoride (F) 570
  formed: C-F in O=C(F)CC(=O)S 502, N-H in ammonia (N) 449

NC(=O)CS + methane (C) → CSCC(N)=O + hydrogen ([H][H]): ΔH 55 kJ/mol
  broken: S-H in NC(=O)CS 364, C-H in methane (C) 438
  formed: S-C in CSCC(N)=O 312, H-H in hydrogen ([H][H]) 435

NCC(=O)CBr + chloromethane (CCl) → methane (C) + NCC(=O)C(Cl)Br: ΔH -3 kJ/mol
  broken: H-C in NCC(=O)CBr 380, C-Cl in chloromethane (CCl) 350
  formed: H-C in methane (C) 438, C-Cl in NCC(=O)C(Cl)Br 295

NCC(=O)CF + bromine (BrBr) → O=C(CF)CBr + NBr: ΔH 53 kJ/mol
  broken: C-N in NCC(=O)CF 333, Br-Br in bromine (BrBr) 192
  formed: C-Br in O=C(CF)CBr 254, N-Br in NBr 218

NCC(=O)Cc1ccc(Cl)cc1 + hydrogen sulfide (S) → NS + CC(=O)Cc1ccc(Cl)cc1: ΔH 36 kJ/mol
  broken: N-C in NCC(=O)Cc1ccc(Cl)cc1 338, S-H in hydrogen sulfide (S) 380
  formed: N-S in NS 279, C-H in CC(=O)Cc1ccc(Cl)cc1 403